## Reaction energies, computed (gas phase, 298.15 K, from a machine-learned potential, ±0.03 eV)

{"reaction": "COCC=CCC(F)(F)F + hydrogen bromide (Br) -> COCC(Br)CCC(F)(F)F", "delta_h_ev": -0.791}
{"reaction": "COCC=CCC(F)(F)F + water (O) -> COCCC(O)CC(F)(F)F", "delta_h_ev": -0.555}
{"reaction": "COCC=CCCc1ccccc1 + chlorine (ClCl) -> COCC=CC(Cl)Cc1ccccc1 + hydrogen chloride (Cl)", "delta_h_ev": -1.311}
{"reaction": "COCC=CCCc1ccccc1 + methane (C) -> CC=CCOC + ethylbenzene (CCc1ccccc1)", "delta_h_ev": 0.168}